Computed conformers of CCO[C@H](NN)[P@](C)C[C@H](C)c1cccc(CN)n1 (gas phase, atoms numbered as in the SMILES, hydrogens last, ±0.1 kcal/mol)

| conformer | shape | relative energy (kcal/mol) |
| --- | --- | --- |
| 1 | C1-C2-O3-C4 -173°; C2-O3-C4-N5 -64°; O3-C4-N5-N6 -46°; C4-N5-N6-H27 -99°; O3-C4-P7-C8 -62°; hydrogen bond N6-H···N18 2.28 Å | 0.00 |
| 2 | C1-C2-O3-C4 176°; C2-O3-C4-N5 -115°; O3-C4-N5-N6 61°; C4-N5-N6-H27 160°; O3-C4-P7-C8 -63° | 3.16 |
| 3 | C1-C2-O3-C4 -172°; C2-O3-C4-N5 -65°; O3-C4-N5-N6 -44°; C4-N5-N6-H27 -104°; O3-C4-P7-C8 174° | 3.99 |
| 4 | C1-C2-O3-C4 -82°; C2-O3-C4-N5 -75°; O3-C4-N5-N6 174°; C4-N5-N6-H27 33°; O3-C4-P7-C8 45° | 4.56 |
| 5 | C1-C2-O3-C4 -173°; C2-O3-C4-N5 -66°; O3-C4-N5-N6 -47°; C4-N5-N6-H27 -89°; O3-C4-P7-C8 -61° | 5.52 |